Tautomers, computed (gas phase, 298.15 K, ±1.7 kJ/mol):

| tautomer A | tautomer B | ΔH (A to B) (kJ/mol) | ΔG (A to B) (kJ/mol) |
| --- | --- | --- | --- |
| O=C(CO)CC1CCC1 | OC=C(O)CC1CCC1 | 42 | 41 |
| O=C(CO)CC1CCC1 | O=CC(O)CC1CCC1 | 16 | 17 |
| O=C(CO)CC1CCC1 | OCC(O)=CC1CCC1 | 48 | 49 |
| CSN1CCC(OC(C)=O)C1 | C=C(O)OC1CCN(SC)C1 | 111 | 113 |